Heats of reaction, calculated (gas phase, 298.15 K, ±0.5 to 1 kcal/mol)

| reaction | type | heat of reaction (kcal/mol) |
| --- | --- | --- |
| O=C(O)c1ncccc1C(F)(F)F + chlorine, ClCl -> O=C(O)c1ncc(Cl)cc1C(F)(F)F + hydrogen chloride, Cl | chlorination of the aromatic ring | -26.9 |
| O=C(O)c1ncccc1C(F)(F)F + methane, C -> Cc1ncccc1C(F)(F)F + formic acid, O=CO | exchange of groups with methane | 2.4 |
| O=C(O)c1ncccc1C(F)(F)F + methanol, CO -> COC(=O)c1ncccc1C(F)(F)F + water, O | esterification with methanol | -3.2 |
| O=C(O)c1ncccc1C(F)(F)F -> 3-trifluoromethylpyridine, FC(F)(F)c1cccnc1 + carbon dioxide, O=C=O | loss of carbon dioxide | -9.7 |
| O=C(O)c1ncccc1C(F)(F)F + nitric acid, O[N+](=O)[O-] -> O=C(O)c1ncc([N+](=O)[O-])cc1C(F)(F)F + water, O | nitration of the aromatic ring with nitric acid | -24.2 |
| O=C(O)c1ncccc1C(F)(F)F + methylamine, CN -> CNC(=O)c1ncccc1C(F)(F)F + water, O | condensation of the acid with methylamine | -9.6 |
| O=C(O)c1ncccc1C(F)(F)F + methane, C -> Cc1cccnc1C(=O)O + fluoroform, FC(F)F | exchange of groups with methane | -2.7 |
| O=C(O)c1ncccc1C(F)(F)F + chlorine, ClCl -> O=C(O)c1nccc(Cl)c1C(F)(F)F + hydrogen chloride, Cl | chlorination of the aromatic ring | -21.7 |
| C#CCCC=NC + hydrogen, [H][H] -> C=CCCC=NC | hydrogenation of the C#C bond to C=C | -39.5 |
| C#CCCC=NC + hydrogen, [H][H] -> C#CCCCNC | hydrogenation of the C=N bond | -19.2 |
| C#CCCC=NC + methane, C -> acetylene, C#C + CCCC=NC | exchange of groups with methane | 7.8 |
| C#CCCC=NC + chlorine, ClCl -> C#CCCC=NCCl + hydrogen chloride, Cl | chlorination of a saturated carbon | -27.8 |
| C#CCCC=NC + methane, C -> C#CCCC + C=NC | exchange of groups with methane | 8.4 |
| C#CCCC=NC + chlorine, ClCl -> C#CCC(Cl)C=NC + hydrogen chloride, Cl | chlorination of a saturated carbon | -28.1 |
| COC(=O)C1CCC(N)CC1 + chlorine, ClCl -> COC(=O)C1(Cl)CCC(N)CC1 + hydrogen chloride, Cl | chlorination of a saturated carbon | -28.9 |
| COC(=O)C1CCC(N)CC1 + methane, C -> CC1CCC(N)CC1 + methyl formate, COC=O | exchange of groups with methane | 8.8 |
| COC(=O)C1CCC(N)CC1 + chlorine, ClCl -> NC1CCC(C(=O)OCCl)CC1 + hydrogen chloride, Cl | chlorination of a saturated carbon | -27.8 |
| COC(=O)C1CCC(N)CC1 + water, O -> methanol, CO + NC1CCC(C(=O)O)CC1 | hydrolysis of the C(=O)-O bond | 4.9 |
| C=CC(SC#N)c1ccc(C(F)(F)F)cc1 + water, O -> C=CC(SC(N)=O)c1ccc(C(F)(F)F)cc1 | addition of water to the C≡N bond | -24.0 |
| C=CC(SC#N)c1ccc(C(F)(F)F)cc1 + hydrogen chloride, Cl -> N#CSC(CCCl)c1ccc(C(F)(F)F)cc1 | addition of hydrogen chloride to the C=C bond | -16.0 |
| C=CC(SC#N)c1ccc(C(F)(F)F)cc1 + methane, C -> C=CC(SC#N)c1ccc(C)cc1 + fluoroform, FC(F)F | exchange of groups with methane | 4.2 |
| C=CC(SC#N)c1ccc(C(F)(F)F)cc1 + hydrogen bromide, Br -> CC(Br)C(SC#N)c1ccc(C(F)(F)F)cc1 | addition of hydrogen bromide to the C=C bond | -18.3 |
| C=CC(SC#N)c1ccc(C(F)(F)F)cc1 + nitric acid, O[N+](=O)[O-] -> C=CC(SC#N)c1ccc(C(F)(F)F)cc1[N+](=O)[O-] + water, O | nitration of the aromatic ring with nitric acid | -24.5 |
| C=CC(SC#N)c1ccc(C(F)(F)F)cc1 + methane, C -> propene, C=CC + N#CSCc1ccc(C(F)(F)F)cc1 | exchange of groups with methane | 3.5 |
| C=CC(SC#N)c1ccc(C(F)(F)F)cc1 + water, O -> N#CSC(CCO)c1ccc(C(F)(F)F)cc1 | addition of water to the C=C bond | -10.6 |
| C=CC(SC#N)c1ccc(C(F)(F)F)cc1 + chlorine, ClCl -> C=CC(Cl)(SC#N)c1ccc(C(F)(F)F)cc1 + hydrogen chloride, Cl | chlorination of a saturated carbon | -24.5 |